Calculated isomers (isolated molecules, 298.15 K)

C8H11N7O4S2 (±0.04 eV):

isomer: ΔH relative to the lowest isomer listed (eV)
NS(=O)(=O)CS(=O)(=O)[C@@H](Nc1nc[nH]n1)c1ccnnc1: 0.000
Cn1nnc(NS(=O)(=O)[C@@H]2CNCO2)c1Sc1ncon1: 1.330

C10H18N2O2S2Si (±0.012 eV):

C[Si](C)(C)[C@H]1C[C@H](S(=O)(=O)Nc2cncs2)C1: 0.000
C[Si](C)(C)[C@H]1C[C@@H](S(=O)(=O)Nc2cncs2)C1: 0.014